Computed heats of reaction (gas phase, 298.15 K, machine-learned potential, ±2 kJ/mol)

reaction                                          type                                                reaction enthalpy (kJ/mol)
C=CC(=O)CSC + ClCl -> C=CC(=O)C(Cl)SC + Cl        chlorination of a saturated carbon                  -109.6
C=CC(=O)CSC + O -> CSCC(=O)C(C)O                  addition of water to the C=C bond                   -51.7
C=CC(=O)CSC + Br -> CSCC(=O)C(C)Br                addition of hydrogen bromide to the C=C bond        -73.8
C=CC(=O)CSC + Cl -> CSCC(=O)CCCl                  addition of hydrogen chloride to the C=C bond       -60.9
C=CC(=O)CSC + C -> C=C + CSCC(C)=O                exchange of groups with methane                     20.4
C=CC(=O)CSC + ClCl -> C=CC(=O)CSCCl + Cl          chlorination of a saturated carbon                  -112.6
C=CC(=O)CSC + O -> C=CC(O)(O)CSC                  hydration of the carbonyl group                     -23.6
C=CC(=O)CSC + CO -> C=CC(O)(CSC)OC                addition of methanol to the carbonyl group          -39.6
C=CCC(=O)CC(C)C + C -> C=CCC + CC(C)CC=O          exchange of groups with methane                     39.3
C=CCC(=O)CC(C)C + O -> CC(C)CC(=O)CC(C)O          addition of water to the C=C bond                   -64.2
C=CCC(=O)CC(C)C + NO -> C=CCC(CC(C)C)=NO + O      oxime formation                                     -46.3
C=CCC(=O)CC(C)C + CN -> C=CCC(CC(C)C)=NC + O      imine formation with methylamine                    0.1
C=CCC(=O)CC(C)C + Cl -> CC(C)CC(=O)CC(C)Cl        addition of hydrogen chloride to the C=C bond       -76.3
C=CCC(=O)CC(C)C + CO -> C=CCC(O)(CC(C)C)OC        addition of methanol to the carbonyl group          -32.1
C=CCC(=O)CC(C)C + C#N -> C=CCC(O)(C#N)CC(C)C      addition of hydrogen cyanide to the carbonyl group  -47.4
C=CCC(=O)CC(C)C + ClCl -> C=CCC(=O)CC(C)CCl + Cl  chlorination of a saturated carbon                  -122.7